A distorted molecule, calculated positions (pm), displacements from the relaxed shape (pm), forces (nN, ±0.014) and work on the way back, half of force times distance (zJ). Atoms in the order of the SMILES, hydrogens last

O=C(Cc1ccc(Cl)cc1)NCOC(F)(F)F

| atom | x (pm) | y (pm) | z (pm) | dx (pm) | dy (pm) | dz (pm) | Fx (nN) | Fy (nN) | Fz (nN) | work (zJ) |
| --- | --- | --- | --- | --- | --- | --- | --- | --- | --- | --- |
| O1 | 248.3 | 37.9 | -176.1 | 4.7 | 2.3 | -7.6 | -3.976 | 0.686 | 3.635 | 22 |
| C2 | 138.3 | 50.9 | -113.7 | 1.9 | 5.2 | -0.6 | 6.282 | -2.962 | -3.499 | 1 |
| C3 | 21.0 | 86.5 | -187.4 | 8.7 | -5.1 | 1.2 | -6.340 | 3.379 | 2.771 | 35 |
| C4 | -117.6 | 87.6 | -99.2 | -0.1 | 1.5 | 14.0 | 4.261 | -8.782 | -8.559 | 67 |
| C5 | -164.9 | 195.9 | -45.4 | 1.7 | -2.6 | 1.4 | 4.309 | 8.105 | 1.084 | 6 |
| C6 | -272.2 | 191.6 | 29.9 | 11.9 | -1.1 | 2.8 | -11.078 | -2.848 | 3.798 | 59 |
| C7 | -359.7 | 63.7 | 30.2 | -6.3 | -8.9 | -4.3 | 2.960 | 5.292 | 1.343 | 36 |
| Cl8 | -505.9 | 56.0 | 129.2 | -6.2 | -8.1 | 2.9 | 1.594 | 0.198 | -1.060 | 7 |
| C9 | -313.4 | -47.3 | -39.8 | -6.4 | -6.5 | -8.9 | 0.401 | 9.141 | 2.292 | 41 |
| C10 | -198.7 | -31.7 | -104.8 | -9.4 | 1.6 | -0.5 | 8.509 | -2.793 | -5.339 | 41 |
| N11 | 117.4 | 20.8 | 14.5 | -2.4 | 0.0 | -6.3 | 0.668 | -1.560 | 5.276 | 17 |
| C12 | 215.8 | -37.3 | 99.6 | -8.9 | -1.6 | 2.8 | 5.859 | -0.536 | -8.226 | 37 |
| O13 | 218.9 | -182.2 | 81.9 | 6.1 | -2.3 | -6.5 | -1.909 | -1.737 | 1.884 | 10 |
| C14 | 304.6 | -256.0 | 160.0 | 0.6 | -8.3 | 1.3 | -2.934 | 2.851 | 0.024 | 13 |
| F15 | 423.2 | -227.9 | 117.6 | -6.2 | -8.6 | -4.2 | 2.988 | -1.305 | 0.596 | 5 |
| F16 | 302.4 | -206.7 | 299.5 | 5.8 | 15.1 | 9.3 | -0.449 | -3.388 | -4.822 | 49 |
| F17 | 276.3 | -389.9 | 141.9 | -7.1 | -13.1 | 0.9 | 0.929 | 4.622 | 2.059 | 33 |
| H18 | 43.8 | 183.4 | -227.3 | 10.4 | -10.0 | -5.6 | -0.506 | 1.462 | -0.088 | 10 |
| H19 | 4.1 | 31.0 | -273.3 | -4.1 | 1.1 | 4.9 | 0.023 | -2.538 | -2.082 | 7 |
| H20 | -104.8 | 293.1 | -51.8 | 7.4 | 1.2 | 1.0 | -1.467 | -2.263 | 0.229 | 7 |
| H21 | -310.5 | 283.9 | 79.2 | 11.6 | 4.0 | 1.1 | 0.256 | -1.770 | -0.448 | 2 |
| H22 | -351.5 | -134.0 | -25.5 | 10.9 | -0.8 | -1.4 | -4.768 | -8.805 | 0.638 | 23 |
| H23 | -155.3 | -131.4 | -170.9 | -2.5 | -9.8 | -15.8 | -1.783 | 4.885 | 3.325 | 48 |
| H24 | 30.1 | 34.4 | 63.0 | 3.6 | 15.2 | 4.9 | -0.446 | 0.154 | -1.388 | 3 |
| H25 | 315.3 | 1.1 | 58.1 | -4.4 | 6.6 | 4.2 | -1.817 | -0.948 | 0.878 | -3 |
| H26 | 216.1 | -14.5 | 197.0 | -0.1 | -8.1 | -4.1 | -1.561 | 1.459 | 5.679 | 17 |

Sum of the work: 593 zJ. Energy above the relaxed shape: 617 zJ